Proton affinities (computed, gas phase, 298.15 K, ±0.02 eV)

C=CC(SC=CCl)C(F)(F)F

ion formed: atom; proton affinity (eV)
- C=CC([SH+]C=CCl)C(F)(F)F: S; 8.210

O=CC1NC1F

- O=CC1[NH2+]C1F: N; 8.699
- [OH+]=CC1NC1F: O; 8.149

CN(C)C1CN(C=O)CCO1

- C[NH+](C)C1CN(C=O)CCO1: N; 9.731
- CN(C)C1CN(C=[OH+])CCO1: O; 9.261

CC(=O)OCNC(=O)c1cccc(C=O)c1

- CC(=O)OCNC(=[OH+])c1cccc(C=O)c1: O; 9.354
- CC(=O)OCNC(=O)c1cccc(C=[OH+])c1: O; 8.846

COC(=O)Oc1c[nH]nn1

- COC(=O)Oc1c[nH]n[nH+]1: N; 9.373
- COC(=[OH+])Oc1c[nH]nn1: O; 8.878
- COC(=O)Oc1c[nH][nH+]n1: N; 8.791
- COC(=O)[OH+]c1c[nH]nn1: O; 7.405

COC(=O)c1cc([N+](=O)[O-])on1

- COC(=O)c1cc([N+](=O)[O-])o[nH+]1: N; 8.195
- COC(=[OH+])c1cc([N+](=O)[O-])on1: O; 8.145
- C[OH+]C(=O)c1cc([N+](=O)[O-])on1: O; 7.354

OCc1ccc(OO)cc1

- OOc1ccc(C[OH2+])cc1: O; 8.435
- OCc1ccc([OH+]O)cc1: O; 7.735

COC(=O)c1ccnc(-c2ccccc2)n1

- COC(=O)c1ccnc(-c2ccccc2)[nH+]1: N; 9.705
- COC(=O)c1cc[nH+]c(-c2ccccc2)n1: N; 9.490
- COC(=[OH+])c1ccnc(-c2ccccc2)n1: O; 8.972